Deprotonation enthalpies, computed (gas phase, 298.15 K, ±2 kJ/mol):

**CCC(C)CCC#N**

ion formed       atom  deprotonation enthalpy (kJ/mol)
CCC(C)C[CH-]C#N  C     1562

**CCC(C)CCC(=O)O**

ion formed          atom  deprotonation enthalpy (kJ/mol)
CCC(C)CCC(=O)[O-]   O     1442
CCC(C)C[CH-]C(=O)O  C     1534

**CCC(C)CCC(=O)OC**

ion formed           atom  deprotonation enthalpy (kJ/mol)
CCC(C)C[CH-]C(=O)OC  C     1547

**CCC(C)CCC(C)=O**

ion formed           atom  deprotonation enthalpy (kJ/mol)
CCC(C)C[CH-]C(C)=O   C     1523
[CH2-]C(=O)CCC(C)CC  C     1531

**CCC(C)CCNC(C)=O**

ion formed            atom  deprotonation enthalpy (kJ/mol)
CCC(C)CC[N-]C(C)=O    N     1501
[CH2-]C(=O)NCCC(C)CC  C     1570

**CCC(C)CCS(C)(=O)=O**

ion formed               atom  deprotonation enthalpy (kJ/mol)
[CH2-]S(=O)(=O)CCC(C)CC  C     1531
CCC(C)C[CH-]S(C)(=O)=O   C     1533